## Heats of reaction, calculated (gas phase, 298.15 K, from a machine-learned potential, ±0.03 eV)

| reaction | type | reaction enthalpy (eV) |
| --- | --- | --- |
| Cc1cccc2cc(O)[nH]c12 + nitric acid, O[N+](=O)[O-] -> Cc1cc([N+](=O)[O-])cc2cc(O)[nH]c12 + water, O | nitration of the aromatic ring with nitric acid | -1.435 |
| Cc1cccc2cc(O)[nH]c12 + chlorine, ClCl -> Oc1cc2cccc(CCl)c2[nH]1 + hydrogen chloride, Cl | chlorination of a saturated carbon | -1.233 |